# Enthalpies of homolysis of C=COC(C=CC1CO1)CN (computed, gas phase, 298.15 K, ±0.02 eV)

bond: radicals formed, enthalpy of homolysis (eV)
- C-O: C=C[O] + NC[CH]C=CC1CO1, 2.297
- C-C: C=CO[CH]C=CC1CO1 + [CH2]N, 2.914
- C-H: C=CO[C](C=CC1CO1)CN + hydrogen atom ([H]), 3.650
- C-N: [CH2]C(C=CC1CO1)OC=C + amino radical ([NH2]), 3.838
- C-H: C=COC([CH]N)C=CC1CO1 + hydrogen atom ([H]), 4.023
- C-H: C=COC(C=C[C]1CO1)CN + hydrogen atom ([H]), 4.045
- C-C: C=CO[CH]CN + [CH]=CC1CO1, 4.346
- C-O: vinyl radical ([CH]=C) + NCC([O])C=CC1CO1, 4.368
- N-H: C=COC(C=CC1CO1)C[NH] + hydrogen atom ([H]), 4.390
- C-H: C=COC(C=CC1[CH]O1)CN + hydrogen atom ([H]), 4.502
- C-C: [CH]=CC(CN)OC=C + [CH]1CO1, 4.720
- C-H: C=[C]OC(C=CC1CO1)CN + hydrogen atom ([H]), 4.755
- C-H: C=COC([C]=CC1CO1)CN + hydrogen atom ([H]), 4.763
- C-H: C=COC(C=[C]C1CO1)CN + hydrogen atom ([H]), 4.766
- C-H: [CH]=COC(C=CC1CO1)CN + hydrogen atom ([H]), 4.910